# Computed bond lengths and angles (isolated molecules, atoms numbered as in the SMILES, hydrogens last)

## Clc1ccc(CO/C=C\c2cccs2)cc1

bond: length (Å)
Cl1-C2: 1.732
C2:C3: 1.389
C3:C4: 1.389
C4:C5: 1.393
C5-C6: 1.508
C6-O7: 1.419
O7-C8: 1.359
C8=C9: 1.339
C9-C10: 1.450
C10:C11: 1.377
C11:C12: 1.419
C12:C13: 1.367
C13:S14: 1.709
C5:C15: 1.392
C15:C16: 1.390
C16:C2: 1.388
S14:C10: 1.727

angle: value (degrees)
Cl1-C2-C3: 119.4
Cl1-C2-C16: 119.5
C3-C2-C16: 121.1
C2-C3-C4: 119.0
C3-C4-C5: 120.9
C4-C5-C6: 119.8
C4-C5-C15: 119.2
C6-C5-C15: 121.0
C5-C6-O7: 112.7
C6-O7-C8: 113.9
O7-C8-C9: 122.4
C8-C9-C10: 126.2
C9-C10-C11: 130.9
C9-C10-S14: 118.8

## FC(F)(F)/C=C/OCC1CC1

bond: length (Å)
F1-C2: 1.338
C2-F3: 1.343
C2-F4: 1.343
C2-C5: 1.482
C5=C6: 1.337
C6-O7: 1.338
O7-C8: 1.428
C8-C9: 1.490
C9-C10: 1.500
C10-C11: 1.502
C11-C9: 1.503

angle: value (degrees)
F1-C2-F3: 107.0
F1-C2-F4: 107.0
F1-C2-C5: 113.1
F3-C2-F4: 106.0
F3-C2-C5: 111.7
F4-C2-C5: 111.6
C2-C5-C6: 120.8
C5-C6-O7: 127.2
C6-O7-C8: 116.4
O7-C8-C9: 108.4
C8-C9-C10: 118.8
C8-C9-C11: 118.0
C10-C9-C11: 60.1
C9-C10-C11: 60.1

## FC(F)(F)/C=C\OCCCl

bond: length (Å)
F1-C2: 1.340
C2-F3: 1.340
C2-F4: 1.339
C2-C5: 1.490
C5=C6: 1.333
C6-O7: 1.346
O7-C8: 1.423
C8-C9: 1.513
C9-Cl10: 1.779

angle: value (degrees)
F1-C2-F3: 107.0
F1-C2-F4: 106.7
F1-C2-C5: 112.6
F3-C2-F4: 107.1
F3-C2-C5: 110.3
F4-C2-C5: 112.9
C2-C5-C6: 123.0
C5-C6-O7: 122.5
C6-O7-C8: 115.1
O7-C8-C9: 109.5
C8-C9-Cl10: 109.2

## FC(F)(F)/C=C/OCc1ccc(C(F)(F)F)cc1

bond: length (Å)
F1-C2: 1.338
C2-F3: 1.341
C2-F4: 1.343
C2-C5: 1.484
C5=C6: 1.334
C6-O7: 1.345
O7-C8: 1.423
C8-C9: 1.507
C9:C10: 1.392
C10:C11: 1.389
C11:C12: 1.389
C12-C13: 1.500
C13-F14: 1.336
C13-F15: 1.337
C13-F16: 1.342
C12:C17: 1.391
C17:C18: 1.388
C18:C9: 1.393

angle: value (degrees)
F1-C2-F3: 107.2
F1-C2-F4: 107.0
F1-C2-C5: 113.0
F3-C2-F4: 106.2
F3-C2-C5: 111.5
F4-C2-C5: 111.5
C2-C5-C6: 120.7
C5-C6-O7: 127.4
C6-O7-C8: 116.9
O7-C8-C9: 113.2
C8-C9-C10: 120.0
C8-C9-C18: 120.5
C10-C9-C18: 119.5
C9-C10-C11: 120.6